Isomers of C7H12O3 (computed, gas phase, 298.15 K, machine-learned potential, ±0.8 kJ/mol)

isomer,ΔH relative to the lowest isomer listed (kJ/mol)
CO[C@H]1C[C@H](C(C)=O)CO1,0.9
CO[C@H]1C[C@@H](C(C)=O)CO1,0.0